## Bonds broken and formed, calculated (isolated molecules, 298.15 K, bond dissociation enthalpies in kcal/mol, machine-learned potential, ±0.5 kcal/mol)

C#CCNC(=O)C(N)O + hydrogen ([H][H]) → water (O) + C#CCNC(=O)CN: ΔH -11.8 kcal/mol
  broken: O-C in C#CCNC(=O)C(N)O 87.6, H-H in hydrogen ([H][H]) 104.1
  formed: O-H in water (O) 118.6, C-H in C#CCNC(=O)CN 84.9